# Electron affinities of radicals (computed, gas phase, 298.15 K, ±1.9 kJ/mol)

radical: anion; electron affinity (kJ/mol)
- CCOC(=O)[C](N)O: CCOC(=O)[C-](N)O; 74
- CCOC(=O)C([NH])O: CCOC(=O)C([NH-])O; 169
- CCOC(=O)C(N)[O]: CCOC(=O)C(N)[O-]; 248